Calculated positions (Å), a relaxed molecule. Atoms in no particular order

| atom | x (Å) | y (Å) | z (Å) |
| --- | --- | --- | --- |
| O1 | -0.247 | -5.342 | 1.282 |
| C2 | -0.559 | 0.660 | 0.618 |
| C3 | -0.458 | -0.390 | -2.916 |
| O4 | 0.669 | -2.077 | -0.134 |
| C5 | 0.208 | 2.915 | 0.926 |
| C6 | 0.669 | 2.938 | -0.387 |
| H7 | -0.594 | -1.269 | -3.531 |
| H8 | -0.450 | 0.567 | -3.413 |
| C9 | 0.429 | 4.115 | 1.797 |
| H10 | -1.194 | -4.124 | -0.041 |
| C11 | 0.507 | 1.824 | -1.192 |
| C12 | -0.402 | 1.776 | 1.431 |
| H13 | 1.159 | 3.822 | -0.771 |
| C14 | -0.334 | -0.500 | -1.588 |
| H15 | -0.554 | -2.621 | -1.707 |
| F16 | 1.709 | 4.213 | 2.186 |
| H17 | 0.891 | 1.838 | -2.201 |
| C18 | -0.125 | 0.672 | -0.709 |
| C19 | -0.469 | -1.846 | -0.942 |
| C20 | -0.295 | -4.184 | 0.549 |
| F21 | 0.136 | 5.253 | 1.156 |
| H22 | 0.570 | -5.363 | 1.784 |
| H23 | -1.371 | -1.888 | -0.319 |
| H24 | 1.548 | -3.353 | 1.170 |
| F25 | -0.314 | 4.080 | 2.907 |
| H26 | -1.027 | -0.223 | 1.028 |
| C27 | 0.658 | -3.248 | 0.565 |
| H28 | -0.754 | 1.757 | 2.451 |

Bonds of each atom but hydrogen, with their lengths:
O1: C20 1.371, H22 0.959
C2: C12 1.390, C18 1.396, H26 1.080
C3: H7 1.081, H8 1.078, C14 1.338
O4: C19 1.415, C27 1.364
C5: C6 1.392, C9 1.499, C12 1.387
C6: C5 1.392, C11 1.384, H13 1.081
C9: C5 1.499, F16 1.341, F21 1.339, F25 1.336
C11: C6 1.384, H17 1.080, C18 1.400
C12: C2 1.390, C5 1.387, H28 1.079
C14: C3 1.338, C18 1.480, C19 1.499
F16: C9 1.341
C18: C2 1.396, C11 1.400, C14 1.480
C19: O4 1.415, C14 1.499, H15 1.092, H23 1.097
C20: O1 1.371, H10 1.077, C27 1.336
F21: C9 1.339
F25: C9 1.336
C27: O4 1.364, C20 1.336, H24 1.081

Double bonds: C3=C14, C20=C27
Aromatic bonds: C2:C12, C2:C18, C5:C6, C5:C12, C6:C11, C11:C18

SMILES: C=C(CO/C=C/O)c1ccc(C(F)(F)F)cc1

Atoms in the order of the SMILES: C3, C14, C19, O4, C27, C20, O1, C18, C2, C12, C5, C9, F16, F25, F21, C6, C11